## Isomers, computed (isolated molecules, 298.15 K)

### C12H20BN5O3S (±0.014 eV)

isomer: enthalpy above the lowest of these (eV)
NC(=O)n1nnc(SC[C@]23CCCC[C@@]2(B(O)O)CCC3)n1: 0.000
NC(=O)n1nnc(SC[C@]23CCCC[C@]2(B(O)O)CCC3)n1: 0.265

### C12H13NS (±0.01 eV)

N#CC[C@H]1CCC=C[C@@H]1c1cccs1: 0.000
N#CC[C@H]1CCC=C[C@H]1c1cccs1: 0.015

### C17H18N2O2 (±0.04 eV)

COc1cccc(NC(=O)[C@H]2CCCc3ccncc32)c1: 0.000
COc1cc(Oc2cccc(C#CC(C)(C)C)n2)ccn1: 2.191
C#C[C@](CCc1cccnc1)(C(C)=O)[C@H]1C[C@@]1(C#N)OC: 3.926